## Calculated conformers of CO/C=C\[C@@H]1C[C@@H]1CO (isolated molecules, atoms numbered as in the SMILES, hydrogens last, from a machine-learned potential, ±0.004 eV)

conformer: shape | ΔE (eV)
1: C1-O2-C3-C4 -177°; C3-C4-C5-C6 147°; C6-C7-C8-O9 -154°; C7-C8-O9-H21 47° | 0.000
2: C1-O2-C3-C4 -179°; C3-C4-C5-C6 2°; C6-C7-C8-O9 -147°; C7-C8-O9-H21 62° | 0.102
3: C1-O2-C3-C4 -164°; C3-C4-C5-C6 1°; C6-C7-C8-O9 -148°; C7-C8-O9-H21 63° | 0.104
4: C1-O2-C3-C4 41°; C3-C4-C5-C6 138°; C6-C7-C8-O9 -156°; C7-C8-O9-H21 68° | 0.113
5: C1-O2-C3-C4 176°; C3-C4-C5-C6 -48°; C6-C7-C8-O9 -152°; C7-C8-O9-H21 -175° | 0.169